# Proton affinities, calculated (gas phase, 298.15 K, from a machine-learned potential, ±2 kJ/mol)

## O=P(O)(O)OCBr

ion formed	atom	proton affinity (kJ/mol)
OP(O)(=[OH+])OCBr	O	837.3
O=P(O)([OH2+])OCBr	O	710.4
O=P(O)(O)[OH+]CBr	O	709.2

## O=P(O)(O)OCC(F)F

ion formed	atom	proton affinity (kJ/mol)
OP(O)(=[OH+])OCC(F)F	O	851.0
O=P(O)(O)[OH+]CC(F)F	O	726.7
O=P(O)([OH2+])OCC(F)F	O	722.8

## O=P(O)(O)OCC1CC1

ion formed	atom	proton affinity (kJ/mol)
OP(O)(=[OH+])OCC1CC1	O	869.3
O=P(O)(O)[OH+]CC1CC1	O	766.2
O=P(O)([OH2+])OCC1CC1	O	742.8

## O=P(O)(O)OCC1CO1

ion formed	atom	proton affinity (kJ/mol)
OP(O)(=[OH+])OCC1CO1	O	879.9

## O=P(O)(O)OCCCO

ion formed	atom	proton affinity (kJ/mol)
OCCCOP(O)(O)=[OH+]	O	901.2

## O=P(O)(O)OCOc1ccccc1

ion formed	atom	proton affinity (kJ/mol)
OP(O)(=[OH+])OCOc1ccccc1	O	873.9
O=P(O)([OH2+])OCOc1ccccc1	O	755.9

## O=P(O)(O)OCc1ccc(C(F)(F)F)cc1

ion formed	atom	proton affinity (kJ/mol)
OP(O)(=[OH+])OCc1ccc(C(F)(F)F)cc1	O	858.4
O=P(O)(O)[OH+]Cc1ccc(C(F)(F)F)cc1	O	747.8
O=P(O)([OH2+])OCc1ccc(C(F)(F)F)cc1	O	737.1